# Calculated reaction enthalpies from bond strengths (gas phase, 298.15 K, bond dissociation enthalpies in kJ/mol, ±3 kJ/mol)

FC(F)(F)C=C=Cc1ccc(C(F)(F)F)cc1 + hydrogen ([H][H]) -> hydrogen fluoride (F) + FC(F)C=C=Cc1ccc(C(F)(F)F)cc1: ΔH -33 kJ/mol
  broken: F-C in FC(F)(F)C=C=Cc1ccc(C(F)(F)F)cc1 498, H-H in hydrogen ([H][H]) 435
  formed: F-H in hydrogen fluoride (F) 570, C-H in FC(F)C=C=Cc1ccc(C(F)(F)F)cc1 396

FC(F)(F)c1ccc(C=C=CCCl)cc1 + hydrogen sulfide (S) -> SCCl + C=C=Cc1ccc(C(F)(F)F)cc1: ΔH 30 kJ/mol
  broken: C-C in FC(F)(F)c1ccc(C=C=CCCl)cc1 300, S-H in hydrogen sulfide (S) 380
  formed: C-S in SCCl 297, C-H in C=C=Cc1ccc(C(F)(F)F)cc1 353